## Heats of reaction (calculated, gas phase, 298.15 K, from a machine-learned potential, ±3 kJ/mol)

reaction: ΔH (kJ/mol), ΔG (kJ/mol)
COC1CCCC(C(C)=O)N1 + NO (hydroxylamine) ⇌ COC1CCCC(C(C)=NO)N1 + O (water): -48.2, -42.6
COC1CCCC(C(C)=O)N1 + C#N (hydrogen cyanide) ⇌ COC1CCCC(C(C)(O)C#N)N1: -58.7, -9.4
COC1CCCC(C(C)=O)N1 + ClCl (chlorine) ⇌ COC1NC(C(C)=O)CCC1Cl + Cl (hydrogen chloride): -131.4, -130.8
COC1CCCC(C(C)=O)N1 + ClCl (chlorine) ⇌ COC1(Cl)CCCC(C(C)=O)N1 + Cl (hydrogen chloride): -154.5, -151.2